**Bonds broken and formed (calculated, isolated molecules, 298.15 K, bond dissociation enthalpies in kJ/mol, machine-learned potential, ±2 kJ/mol)**

COc1ccc(C(C)C)nn1 + chlorine, ClCl -> COc1ccc(C(C)Cl)nn1 + chloromethane, CCl: ΔH -89.5 kJ/mol
  broken: C-C in COc1ccc(C(C)C)nn1 324.0, Cl-Cl in chlorine, ClCl 242.0
  formed: C-Cl in COc1ccc(C(C)Cl)nn1 305.8, C-Cl in chloromethane, CCl 349.7

COc1ccc(C)nn1 + water, O -> Cc1ccc(O)nn1 + methanol, CO: ΔH 15.0 kJ/mol
  broken: C-O in COc1ccc(C)nn1 439.2, O-H in water, O 496.4
  formed: C-O in Cc1ccc(O)nn1 482.5, O-H in methanol, CO 438.1